# Calculated electron affinities of radicals (isolated molecules, 298.15 K, ±0.02 eV)

| radical | anion | electron affinity (eV) |
| --- | --- | --- |
| [C]#CC=CCC(=O)O | [C-]#CC=CCC(=O)O | 3.415 |
| C#CC=C[CH]C(=O)O | C#CC=C[CH-]C(=O)O | 2.062 |
| C#CC=CCC([O])=O | C#CC=CCC(=O)[O-] | 3.647 |
| [CH2]C(=O)C=CON=O | [CH2-]C(=O)C=CON=O | 2.246 |